## Heats of reaction, calculated (isolated molecules, 298.15 K, ±3 kJ/mol)

reaction: type; ΔH (kJ/mol); ΔG (kJ/mol); log10 K
CCCC(C)Cl + ClCl -> CCC(Cl)C(C)Cl + Cl: chlorination of a saturated carbon; -127; -123; 21.5
CCCC(C)Cl + O -> CCCC(C)O + Cl: exchange of chlorine for hydroxyl; 24; 26; -4.6
CCCC(C)Cl + ClCl -> CCCC(C)(Cl)Cl + Cl: chlorination of a saturated carbon; -120; -116; 20.3
CCCC(C)Cl + C -> CC + CCC(C)Cl: exchange of groups with methane; 11; 8; -1.4
CC(=O)OC=CC(C=O)C1CO1 + BrBr -> CC(=O)OC(Br)C(Br)C(C=O)C1CO1: addition of bromine to the C=C bond; -107; -57; 9.9
CC(=O)OC=CC(C=O)C1CO1 + NO -> CC(=O)OC=CC(C=NO)C1CO1 + O: oxime formation; -53; -47; 8.3
CC(=O)OC=CC(C=O)C1CO1 + O -> CC(=O)O + O=CC(C=CO)C1CO1: hydrolysis of the C(=O)-O bond; -11; -13; 2.3
CC(=O)OC=CC(C=O)C1CO1 + O -> CC(=O)OC=CC(C=O)C(O)CO: opening of the epoxide with water; -96; -49; 8.6